Conformers, calculated (isolated molecules, atoms numbered as in the SMILES, hydrogens last, ±0.1 kcal/mol)

**CN(c1ccccc1)[C@H]1C[C@@H](C(=O)Oc2nnn[nH]2)CS1**

conformer	shape	energy above the lowest (kcal/mol)
1	C1-N2-C3-C4 46°; C1-N2-C9-C10 -54°; C10-C11-C12-O13 -130°; C11-C12-O14-C15 178°; C12-O14-C15-N16 179°	0.00
2	C1-N2-C3-C4 -135°; C1-N2-C9-C10 168°; C10-C11-C12-O13 -128°; C11-C12-O14-C15 179°; C12-O14-C15-N16 176°	0.06
3	C1-N2-C3-C4 168°; C1-N2-C9-C10 -71°; C10-C11-C12-O13 76°; C11-C12-O14-C15 177°; C12-O14-C15-N16 -180°	0.23
4	C1-N2-C3-C4 -13°; C1-N2-C9-C10 -68°; C10-C11-C12-O13 59°; C11-C12-O14-C15 -180°; C12-O14-C15-N16 -180°	0.30
5	C1-N2-C3-C4 -69°; C1-N2-C9-C10 -161°; C10-C11-C12-O13 -68°; C11-C12-O14-C15 -171°; C12-O14-C15-N16 168°	0.86

**CN(c1ccccc1)[C@H]1C[C@H]2CCN[C@H]2S1**

conformer	shape	energy above the lowest (kcal/mol)
1	C1-N2-C3-C4 42°; C1-N2-C9-C10 -50°	0.00
2	C1-N2-C3-C4 171°; C1-N2-C9-C10 -71°	0.12
3	C1-N2-C3-C4 -11°; C1-N2-C9-C10 -65°	0.71
4	C1-N2-C3-C4 42°; C1-N2-C9-C10 175°	1.03

**CN(c1ccccc1)[C@H]1C[C@H]2CCN[C@@H]2S1**

conformer	shape	energy above the lowest (kcal/mol)
1	C1-N2-C3-C4 44°; C1-N2-C9-C10 -54°	0.00
2	C1-N2-C3-C4 -14°; C1-N2-C9-C10 -68°	0.25
3	C1-N2-C3-C4 -7°; C1-N2-C9-C10 -71°	0.64
4	C1-N2-C3-C4 -129°; C1-N2-C9-C10 173°	1.01

**CN(c1ccccc1)[C@H]1C[C@@H]2CCN[C@H]2S1**

conformer	shape	energy above the lowest (kcal/mol)
1	C1-N2-C3-C4 -15°; C1-N2-C9-C10 -57°	0.00
2	C1-N2-C3-C4 44°; C1-N2-C9-C10 175°	0.15
3	C1-N2-C3-C4 46°; C1-N2-C9-C10 177°	0.64
4	C1-N2-C3-C4 -148°; C1-N2-C9-C10 -49°	0.65
5	C1-N2-C3-C4 -166°; C1-N2-C9-C10 -54°	1.21

**CN(c1ccccc1)[C@H]1CC[C@H]2CCCC[C@H]2CS1**

conformer	shape	energy above the lowest (kcal/mol)
1	C1-N2-C3-C4 -12°; C1-N2-C9-C10 -59°; C11 on C12 axial; C18 on C17 equatorial	0.00
2	C1-N2-C3-C4 -71°; C1-N2-C9-C10 176°; C11 on C12 axial; C18 on C17 equatorial	0.85
3	C1-N2-C3-C4 -75°; C1-N2-C9-C10 172°; C11 on C12 axial; C18 on C17 equatorial	2.18
4	C1-N2-C3-C4 174°; C1-N2-C9-C10 106°; C11 on C12 axial; C18 on C17 equatorial	2.84

**CN(c1ccccc1)[C@H]1CC[C@@H]2CCCC[C@H]2CS1**

conformer	shape	energy above the lowest (kcal/mol)
1	C1-N2-C3-C4 -8°; C1-N2-C9-C10 -72°; C11 on C12 equatorial; C18 on C17 equatorial	0.00
2	C1-N2-C3-C4 -151°; C1-N2-C9-C10 -53°; C11 on C12 equatorial; C18 on C17 equatorial	0.10
3	C1-N2-C3-C4 -171°; C1-N2-C9-C10 -62°; C11 on C12 equatorial; C18 on C17 equatorial	0.39
4	C1-N2-C3-C4 -130°; C1-N2-C9-C10 166°; C11 on C12 equatorial; C18 on C17 equatorial	1.10